# Bonds broken and formed (computed, gas phase, 298.15 K, bond dissociation enthalpies in kcal/mol, ±0.5 kcal/mol)

Cc1nc(Cc2ccccc2)cs1 + chlorine (ClCl) -> hydrogen chloride (Cl) + Cc1nc(Cc2cccc(Cl)c2)cs1
Broken: H-C in Cc1nc(Cc2ccccc2)cs1 112.6, Cl-Cl in chlorine (ClCl) 57.8
Formed: H-Cl in hydrogen chloride (Cl) 103.0, C-Cl in Cc1nc(Cc2cccc(Cl)c2)cs1 96.4
ΔH = 170.4 - 199.4 = -29.0 kcal/mol

C=CCSC#N + hydrogen chloride (Cl) -> C=CC(Cl)SC#N + hydrogen ([H][H])
Broken: C-H in C=CCSC#N 85.0, Cl-H in hydrogen chloride (Cl) 103.0
Formed: C-Cl in C=CC(Cl)SC#N 65.3, H-H in hydrogen ([H][H]) 104.1
ΔH = 188.0 - 169.4 = 18.6 kcal/mol